## Computed conformers (isolated molecules, atoms numbered as in the SMILES, hydrogens last, ±0.004 eV)

### C#CC[C@](N)(C#N)Cc1ccc(N)cc1

| conformer | shape | energy above the lowest (eV) |
| --- | --- | --- |
| 1 | C2-C3-C4-N5 59°; C3-C4-N5-H19 -180°; C3-C4-C8-C9 -176°; C4-C8-C9-C10 -85°; C11-C12-N13-H25 157° | 0.000 |
| 2 | C2-C3-C4-N5 -179°; C3-C4-N5-H19 -66°; C3-C4-C8-C9 -175°; C4-C8-C9-C10 96°; C11-C12-N13-H25 157° | 0.025 |
| 3 | C2-C3-C4-N5 57°; C3-C4-N5-H19 -178°; C3-C4-C8-C9 56°; C4-C8-C9-C10 81°; C11-C12-N13-H25 156° | 0.036 |
| 4 | C2-C3-C4-N5 -58°; C3-C4-N5-H19 56°; C3-C4-C8-C9 54°; C4-C8-C9-C10 -97°; C11-C12-N13-H25 -27° | 0.061 |
| 5 | C2-C3-C4-N5 -62°; C3-C4-N5-H19 178°; C3-C4-C8-C9 -177°; C4-C8-C9-C10 -85°; C11-C12-N13-H25 -26° | 0.062 |

### N#Cc1ccc(CC(=O)C[C@H](O)C(=O)O)cc1

| conformer | shape | energy above the lowest (eV) |
| --- | --- | --- |
| 1 | C5-C6-C7-C8 72°; C6-C7-C8-O9 -126°; C7-C8-C10-C11 144°; C8-C10-C11-O12 65°; C10-C11-O12-H25 -45°; hydrogen bond O12-H···O9 1.96 Å; hydrogen bond O15-H···O12 2.00 Å | 0.000 |
| 2 | C5-C6-C7-C8 -99°; C6-C7-C8-O9 -2°; C7-C8-C10-C11 138°; C8-C10-C11-O12 67°; C10-C11-O12-H25 -44°; hydrogen bond O12-H···O9 1.96 Å; hydrogen bond O15-H···O12 2.00 Å | 0.000 |
| 3 | C5-C6-C7-C8 -111°; C6-C7-C8-O9 -95°; C7-C8-C10-C11 -166°; C8-C10-C11-O12 -62°; C10-C11-O12-H25 63°; hydrogen bond O12-H···O9 2.05 Å; hydrogen bond O15-H···O12 1.90 Å | 0.010 |
| 4 | C5-C6-C7-C8 -97°; C6-C7-C8-O9 2°; C7-C8-C10-C11 -172°; C8-C10-C11-O12 -62°; C10-C11-O12-H25 65°; hydrogen bond O12-H···O9 2.07 Å; hydrogen bond O15-H···O12 1.90 Å | 0.038 |
| 5 | C5-C6-C7-C8 -110°; C6-C7-C8-O9 -117°; C7-C8-C10-C11 169°; C8-C10-C11-O12 66°; C10-C11-O12-H25 -65°; hydrogen bond O12-H···O9 2.14 Å | 0.074 |

### C#C[C@]1(C(F)F)C[C@@H](OCC)C[C@H]1N(Cc1cnsn1)C(=O)OC

| conformer | shape | energy above the lowest (eV) |
| --- | --- | --- |
| 1 | C2-C3-C4-F5 -178°; C7-C8-O9-C10 -72°; C8-O9-C10-C11 -175°; C12-C13-N14-C15 22°; C13-N14-C15-C16 -85° | 0.000 |
| 2 | C2-C3-C4-F5 179°; C7-C8-O9-C10 -175°; C8-O9-C10-C11 175°; C12-C13-N14-C15 29°; C13-N14-C15-C16 -91° | 0.030 |
| 3 | C2-C3-C4-F5 -179°; C7-C8-O9-C10 -72°; C8-O9-C10-C11 -176°; C12-C13-N14-C15 14°; C13-N14-C15-C16 -79° | 0.046 |
| 4 | C2-C3-C4-F5 -59°; C7-C8-O9-C10 -102°; C8-O9-C10-C11 69°; C12-C13-N14-C15 -122°; C13-N14-C15-C16 78° | 0.051 |
| 5 | C2-C3-C4-F5 -62°; C7-C8-O9-C10 -74°; C8-O9-C10-C11 -75°; C12-C13-N14-C15 22°; C13-N14-C15-C16 -84° | 0.057 |

### C#C[C@]1(C(F)F)C[C@@H](OCC)C[C@@H]1N(Cc1cnsn1)C(=O)OC

| conformer | shape | energy above the lowest (eV) |
| --- | --- | --- |
| 1 | C2-C3-C4-F5 -177°; C7-C8-O9-C10 -73°; C8-O9-C10-C11 -177°; C12-C13-N14-C15 -30°; C13-N14-C15-C16 85° | 0.000 |
| 2 | C2-C3-C4-F5 -179°; C7-C8-O9-C10 -166°; C8-O9-C10-C11 178°; C12-C13-N14-C15 -31°; C13-N14-C15-C16 87° | 0.005 |
| 3 | C2-C3-C4-F5 57°; C7-C8-O9-C10 -79°; C8-O9-C10-C11 179°; C12-C13-N14-C15 131°; C13-N14-C15-C16 89° | 0.101 |
| 4 | C2-C3-C4-F5 60°; C7-C8-O9-C10 -162°; C8-O9-C10-C11 77°; C12-C13-N14-C15 -32°; C13-N14-C15-C16 -91° | 0.106 |
| 5 | C2-C3-C4-F5 -64°; C7-C8-O9-C10 -146°; C8-O9-C10-C11 -69°; C12-C13-N14-C15 -25°; C13-N14-C15-C16 -91° | 0.144 |

### N#C/C=C/OC[N+](=O)[O-]

| conformer | shape | energy above the lowest (eV) |
| --- | --- | --- |
| 1 | C3-C4-O5-C6 4°; C4-O5-C6-N7 -75°; O5-C6-N7-O8 -13° | 0.000 |
| 2 | C3-C4-O5-C6 176°; C4-O5-C6-N7 -78°; O5-C6-N7-O8 -167° | 0.003 |
| 3 | C3-C4-O5-C6 0°; C4-O5-C6-N7 -180°; O5-C6-N7-O8 -88° | 0.169 |
| 4 | C3-C4-O5-C6 -179°; C4-O5-C6-N7 -176°; O5-C6-N7-O8 98° | 0.243 |

13
N#C/C=C/OC[N+](=O)[O-] conformer 1, 0.000 eV
N -3.1538 -1.7735 -1.4447
C -2.2500 -1.1801 -1.0295
C -1.1361 -0.4416 -0.5348
C -0.8507 -0.4864 0.7724
O 0.1515 0.1653 1.4075
C 0.9245 1.0261 0.6596
N 1.8960 0.2869 -0.2420
O 2.0694 -0.8988 -0.0610
O 2.4419 0.9913 -1.0750
H -0.5584 0.1139 -1.2580
H -1.4255 -1.0781 1.4672
H 1.5424 1.6033 1.3381
H 0.3488 1.6716 0.0004

13
N#C/C=C/OC[N+](=O)[O-] conformer 2, 0.003 eV
N 1.6586 1.4438 -3.5021
C 0.8570 0.9731 -2.8107
C -0.1419 0.3983 -1.9752
C -0.0057 0.4331 -0.6488
O -0.9780 -0.0789 0.1499
C -0.7130 -0.0856 1.4999
N 0.2147 -1.2216 1.8896
O 0.2877 -1.4277 3.0877
O 0.8180 -1.7987 1.0083
H -1.0028 -0.0618 -2.4358
H 0.8535 0.8706 -0.1563
H -1.6344 -0.2609 2.0409
H -0.2137 0.8164 1.8526

13
N#C/C=C/OC[N+](=O)[O-] conformer 3, 0.169 eV
N 1.3378 2.6662 2.9609
C 1.0636 1.9065 2.1306
C 0.7451 0.9673 1.1075
C -0.5356 0.7854 0.7558
O -0.9939 -0.0592 -0.1856
C -0.0228 -0.8124 -0.8549
N -0.7944 -1.6459 -1.8239
O -1.1938 -2.7243 -1.4201
O -0.9742 -1.1714 -2.9323
H 1.5673 0.4351 0.6551
H -1.3450 1.3268 1.2206
H 0.4955 -1.4923 -0.1818
H 0.6505 -0.1819 -1.4318

13
N#C/C=C/OC[N+](=O)[O-] conformer 4, 0.243 eV
N -1.8717 -1.5653 -3.5991
C -1.2350 -1.5036 -2.6331
C -0.4504 -1.4341 -1.4475
C -0.4107 -0.2999 -0.7428
O 0.3362 -0.2155 0.3816
C 0.2561 1.0244 1.0305
N 1.2191 0.9232 2.1672
O 2.3261 1.4064 1.9964
O 0.8215 0.3510 3.1667
H 0.1058 -2.3056 -1.1377
H -0.9620 0.5849 -1.0381
H 0.5939 1.8396 0.3957
H -0.7288 1.1944 1.4603

### N#C/C=C\OC[N+](=O)[O-]

| conformer | shape | energy above the lowest (eV) |
| --- | --- | --- |
| 1 | C3-C4-O5-C6 -178°; C4-O5-C6-N7 76°; O5-C6-N7-O8 167° | 0.000 |
| 2 | C3-C4-O5-C6 0°; C4-O5-C6-N7 -79°; O5-C6-N7-O8 -172° | 0.021 |
| 3 | C3-C4-O5-C6 0°; C4-O5-C6-N7 -179°; O5-C6-N7-O8 -89° | 0.175 |

13
N#C/C=C\OC[N+](=O)[O-] conformer 1, 0.000 eV
N 1.5729 1.0758 -3.2160
C 1.6411 0.4234 -2.2615
C 1.7475 -0.3889 -1.0962
C 0.7320 -0.5544 -0.2462
O -0.4693 0.0355 -0.4681
C -1.4339 -0.1610 0.4927
N -1.1918 0.6905 1.7255
O -2.1319 0.7427 2.4980
O -0.1022 1.2088 1.8623
H 2.6846 -0.8821 -0.8978
H 0.8225 -1.1633 0.6429
H -1.4802 -1.1838 0.8653
H -2.3911 0.1568 0.0991

13
N#C/C=C\OC[N+](=O)[O-] conformer 2, 0.021 eV
N -1.3527 2.1500 -0.4264
C -1.4165 1.0002 -0.5580
C -1.5284 -0.4092 -0.7205
C -0.7165 -1.3524 -0.2236
O 0.3800 -1.2622 0.5592
C 0.8420 -0.0322 0.9959
N 1.6300 0.6869 -0.0768
O 2.1798 1.7030 0.3040
O 1.6517 0.2146 -1.1950
H -2.3573 -0.7570 -1.3171
H -0.9189 -2.3893 -0.4415
H 1.5459 -0.2105 1.7997
H 0.0610 0.6581 1.3001

13
N#C/C=C\OC[N+](=O)[O-] conformer 3, 0.175 eV
N -0.4445 2.8439 0.2390
C 0.4019 2.1163 -0.0729
C 1.4623 1.2511 -0.4652
C 1.4424 -0.0905 -0.5072
O 0.4665 -0.9601 -0.2033
C -0.7672 -0.4609 0.2500
N -1.5786 -1.6910 0.4976
O -2.2322 -2.1143 -0.4404
O -1.5053 -2.1807 1.6117
H 2.3828 1.7281 -0.7635
H 2.3227 -0.6248 -0.8295
H -1.2782 0.1194 -0.5121
H -0.6726 0.0634 1.1958